A relaxed molecule, computed positions (Å). Atoms in the order of the SMILES, hydrogens last

CP(C)N(C(=O)O)C(C)(C)C:

Positions:
C1 2.076 -1.810 -0.735
P2 0.827 -1.329 0.513
C3 1.903 -0.845 1.911
N4 0.185 0.190 -0.076
C5 0.938 1.278 -0.433
O6 0.531 2.348 -0.830
O7 2.274 1.067 -0.305
C8 -1.312 0.365 -0.200
C9 -1.680 0.643 -1.657
C10 -1.779 1.492 0.721
C11 -2.049 -0.903 0.223
H12 1.587 -1.914 -1.703
H13 2.442 -2.794 -0.443
H14 2.909 -1.119 -0.819
H15 2.328 -1.766 2.312
H16 2.704 -0.165 1.635
H17 1.290 -0.395 2.691
H18 2.665 1.901 -0.588
H19 -1.358 -0.188 -2.287
H20 -1.229 1.561 -2.018
H21 -2.763 0.730 -1.742
H22 -1.525 1.257 1.756
H23 -1.335 2.444 0.452
H24 -2.864 1.582 0.653
H25 -1.789 -1.759 -0.397
H26 -3.115 -0.705 0.107
H27 -1.859 -1.168 1.260